**Computed conformers of C=C(/C=C/C#CC)C(=O)O (gas phase, atoms numbered as in the SMILES, hydrogens last, ±0.1 kcal/mol)**

conformer: shape | ΔE (kcal/mol)
1: C1-C2-C3-C4 -179°; C1-C2-C8-O9 -179°; C2-C8-O10-H18 -180° | 0.00
2: C1-C2-C3-C4 -29°; C1-C2-C8-O9 -174°; C2-C8-O10-H18 -180° | 0.80
3: C1-C2-C3-C4 -33°; C1-C2-C8-O9 2°; C2-C8-O10-H18 180° | 1.27
4: C1-C2-C3-C4 -33°; C1-C2-C8-O9 3°; C2-C8-O10-H18 180° | 1.27
5: C1-C2-C3-C4 162°; C1-C2-C8-O9 -35°; C2-C8-O10-H18 0° | 4.89